Calculated reaction energies (gas phase, 298.15 K, ±3 kJ/mol)

{"reaction": "COC(=O)CC(C)(C)OC + ClCl (chlorine) ⇌ COC(C)(C)CC(=O)OCCl + Cl (hydrogen chloride)", "reaction_enthalpy_kj_per_mol": -118, "delta_g_kj_per_mol": -116}
{"reaction": "COC(=O)CC(C)(C)OC(C)=O + ClCl (chlorine) ⇌ COC(=O)C(Cl)C(C)(C)OC(C)=O + Cl (hydrogen chloride)", "reaction_enthalpy_kj_per_mol": -104, "delta_g_kj_per_mol": -102}
{"reaction": "COC(=O)CC(C)(C)S + ClCl (chlorine) ⇌ COC(=O)CC(C)(S)CCl + Cl (hydrogen chloride)", "reaction_enthalpy_kj_per_mol": -119, "delta_g_kj_per_mol": -117}
{"reaction": "COC(=O)CC(C)(C)S(C)(=O)=O + C (methane) ⇌ CCC(C)(C)S(C)(=O)=O + COC=O (methyl formate)", "reaction_enthalpy_kj_per_mol": 40, "delta_g_kj_per_mol": 30}
{"reaction": "COC(C)(C)CC#N + ClCl (chlorine) ⇌ COC(C)(CCl)CC#N + Cl (hydrogen chloride)", "reaction_enthalpy_kj_per_mol": -114, "delta_g_kj_per_mol": -110}
{"reaction": "COC(C)(C)CC(=O)O + ClCl (chlorine) ⇌ COC(C)(C)C(Cl)C(=O)O + Cl (hydrogen chloride)", "reaction_enthalpy_kj_per_mol": -104, "delta_g_kj_per_mol": -102}